## Computed conformers (gas phase, atoms numbered as in the SMILES, hydrogens last, ±0.1 kcal/mol)

### COC(=O)CSSCCC(=O)O

conformer: shape | relative energy (kcal/mol)
- 1: C1-O2-C3-O4 4°; O2-C3-C5-S6 -170°; C3-C5-S6-S7 -129°; C5-S6-S7-C8 104°; S6-S7-C8-C9 -86°; hydrogen bond O12-H···O4 1.91 Å | 0.00
- 2: C1-O2-C3-O4 3°; O2-C3-C5-S6 70°; C3-C5-S6-S7 40°; C5-S6-S7-C8 74°; S6-S7-C8-C9 54° | 0.73
- 3: C1-O2-C3-O4 3°; O2-C3-C5-S6 78°; C3-C5-S6-S7 75°; C5-S6-S7-C8 -86°; S6-S7-C8-C9 -58° | 0.86
- 4: C1-O2-C3-O4 0°; O2-C3-C5-S6 -178°; C3-C5-S6-S7 76°; C5-S6-S7-C8 -91°; S6-S7-C8-C9 -55° | 1.12
- 5: C1-O2-C3-O4 0°; O2-C3-C5-S6 -178°; C3-C5-S6-S7 77°; C5-S6-S7-C8 -88°; S6-S7-C8-C9 -50° | 1.72

### C=C[C@@H](N=C=O)C(C)C

- 1: C1-C2-C3-N4 117°; C2-C3-N4-C5 48°; C2-C3-C7-C8 59° | 0.00
- 2: C1-C2-C3-N4 -4°; C2-C3-N4-C5 63°; C2-C3-C7-C8 -60° | 0.04
- 3: C1-C2-C3-N4 124°; C2-C3-N4-C5 30°; C2-C3-C7-C8 -58° | 0.11
- 4: C1-C2-C3-N4 -7°; C2-C3-N4-C5 -95°; C2-C3-C7-C8 178° | 0.49
- 5: C1-C2-C3-N4 -110°; C2-C3-N4-C5 42°; C2-C3-C7-C8 67° | 1.81

### CC(=O)N[C@@H](S)c1ccccc1

- 1: C1-C2-N4-C5 -176°; C2-N4-C5-S6 71°; N4-C5-S6-H18 -63°; N4-C5-C7-C8 -68° | 0.00
- 2: C1-C2-N4-C5 174°; C2-N4-C5-S6 149°; N4-C5-S6-H18 -59°; N4-C5-C7-C8 106° | 1.68
- 3: C1-C2-N4-C5 -173°; C2-N4-C5-S6 152°; N4-C5-S6-H18 90°; N4-C5-C7-C8 -35° | 2.20
- 4: C1-C2-N4-C5 174°; C2-N4-C5-S6 143°; N4-C5-S6-H18 157°; N4-C5-C7-C8 -66° | 2.61
- 5: C1-C2-N4-C5 -13°; C2-N4-C5-S6 170°; N4-C5-S6-H18 -62°; N4-C5-C7-C8 -28° | 3.64

### CS(=O)(=O)N(C(=O)O)C(F)F

- 1: C1-S2-N5-C6 83°; S2-N5-C6-O7 -167°; N5-C6-O8-H15 8°; S2-N5-C9-F10 47°; hydrogen bond O8-H···O3 1.70 Å | 0.00
- 2: C1-S2-N5-C6 66°; S2-N5-C6-O7 -13°; N5-C6-O8-H15 178°; S2-N5-C9-F10 126° | 0.31
- 3: C1-S2-N5-C6 -117°; S2-N5-C6-O7 176°; N5-C6-O8-H15 4°; S2-N5-C9-F10 30°; hydrogen bond O8-H···O3 1.66 Å | 1.64
- 4: C1-S2-N5-C6 69°; S2-N5-C6-O7 -152°; N5-C6-O8-H15 5°; S2-N5-C9-F10 93°; hydrogen bond O8-H···O3 1.77 Å | 1.67
- 5: C1-S2-N5-C6 73°; S2-N5-C6-O7 166°; N5-C6-O8-H15 177°; S2-N5-C9-F10 129° | 1.91

16
CS(=O)(=O)N(C(=O)O)C(F)F conformer 1, 0.00 kcal/mol
C -1.081 1.659 -0.098
S -0.702 0.175 -0.959
O -1.870 -0.658 -0.930
O -0.067 0.483 -2.184
N 0.428 -0.584 0.022
C 0.127 -1.400 1.166
O 0.989 -1.711 1.933
O -1.132 -1.767 1.303
C 1.819 -0.239 -0.144
F 1.959 1.107 -0.192
F 2.300 -0.727 -1.294
H -1.844 2.162 -0.686
H -0.179 2.259 -0.035
H -1.464 1.403 0.887
H -1.656 -1.523 0.515
H 2.373 -0.638 0.696

16
CS(=O)(=O)N(C(=O)O)C(F)F conformer 2, 0.31 kcal/mol
C -0.049 -2.151 -0.297
S -0.903 -0.892 0.578
O -0.666 -1.057 1.974
O -2.218 -0.768 0.068
N -0.044 0.518 0.173
C -0.077 0.950 -1.155
O -0.479 0.276 -2.063
O 0.406 2.187 -1.276
C 0.661 1.229 1.204
F 1.953 1.395 0.849
F 0.140 2.453 1.393
H -0.558 -3.077 -0.039
H 0.981 -2.173 0.044
H -0.128 -1.945 -1.359
H 0.378 2.392 -2.218
H 0.603 0.662 2.124

16
CS(=O)(=O)N(C(=O)O)C(F)F conformer 3, 1.64 kcal/mol
C -1.718 -0.985 -0.248
S -0.268 -0.476 -1.096
O -0.625 0.569 -2.013
O 0.420 -1.616 -1.575
N 0.645 0.279 0.099
C 1.047 1.661 0.150
O 1.640 2.057 1.110
O 0.752 2.413 -0.885
C 0.966 -0.441 1.309
F 1.063 -1.754 1.055
F -0.037 -0.297 2.209
H -2.349 -1.440 -1.009
H -2.196 -0.113 0.187
H -1.447 -1.713 0.509
H 0.225 1.913 -1.539
H 1.882 -0.057 1.737

16
CS(=O)(=O)N(C(=O)O)C(F)F conformer 4, 1.67 kcal/mol
C -0.759 -0.974 1.502
S 0.352 0.335 1.125
O -0.235 1.562 1.570
O 1.662 -0.030 1.534
N 0.359 0.391 -0.542
C -0.780 0.822 -1.316
O -0.962 0.413 -2.418
O -1.574 1.694 -0.712
C 1.334 -0.439 -1.213
F 0.805 -1.639 -1.536
F 1.735 0.155 -2.339
H -0.798 -1.047 2.586
H -0.373 -1.890 1.063
H -1.738 -0.726 1.100
H -1.209 1.967 0.149
H 2.180 -0.593 -0.554

### NCCN(C=O)CC(F)F

- 1: H11-N1-C2-C3 -70°; N1-C2-C3-N4 62°; C2-C3-N4-C5 -105°; C3-N4-C5-O6 -179°; C3-N4-C7-C8 98° | 0.00
- 2: H11-N1-C2-C3 -55°; N1-C2-C3-N4 -62°; C2-C3-N4-C5 117°; C3-N4-C5-O6 176°; C3-N4-C7-C8 116° | 0.40
- 3: H11-N1-C2-C3 -163°; N1-C2-C3-N4 66°; C2-C3-N4-C5 -94°; C3-N4-C5-O6 177°; C3-N4-C7-C8 100° | 0.85
- 4: H11-N1-C2-C3 76°; N1-C2-C3-N4 -58°; C2-C3-N4-C5 -90°; C3-N4-C5-O6 -178°; C3-N4-C7-C8 97° | 1.07
- 5: H11-N1-C2-C3 58°; N1-C2-C3-N4 178°; C2-C3-N4-C5 101°; C3-N4-C5-O6 180°; C3-N4-C7-C8 -98° | 1.46

### CO[C@@H](N)C(=O)OCCl

- 1: C1-O2-C3-N4 176°; O2-C3-N4-H14 -56°; O2-C3-C5-O6 -68°; C3-C5-O7-C8 -177°; C5-O7-C8-Cl9 85° | 0.00
- 2: C1-O2-C3-N4 177°; O2-C3-N4-H14 -59°; O2-C3-C5-O6 -62°; C3-C5-O7-C8 -178°; C5-O7-C8-Cl9 85° | 0.01
- 3: C1-O2-C3-N4 -63°; O2-C3-N4-H14 -47°; O2-C3-C5-O6 -98°; C3-C5-O7-C8 -173°; C5-O7-C8-Cl9 83° | 0.34
- 4: C1-O2-C3-N4 69°; O2-C3-N4-H14 74°; O2-C3-C5-O6 124°; C3-C5-O7-C8 -175°; C5-O7-C8-Cl9 85° | 1.22
- 5: C1-O2-C3-N4 166°; O2-C3-N4-H14 60°; O2-C3-C5-O6 100°; C3-C5-O7-C8 178°; C5-O7-C8-Cl9 179° | 1.86

17
CO[C@@H](N)C(=O)OCCl conformer 1, 0.00 kcal/mol
C 1.190 -1.785 0.095
O 1.639 -0.549 0.626
C 0.578 0.301 1.016
N 1.062 1.489 1.627
C -0.217 0.720 -0.219
O 0.203 1.428 -1.088
O -1.458 0.172 -0.215
C -2.241 0.454 -1.348
Cl -1.886 -0.687 -2.662
H 2.071 -2.402 -0.048
H 0.687 -1.652 -0.865
H 0.507 -2.284 0.788
H -0.084 -0.234 1.702
H 1.651 1.256 2.414
H 1.613 2.011 0.957
H -3.273 0.309 -1.058
H -2.042 1.451 -1.722

17
CO[C@@H](N)C(=O)OCCl conformer 2, 0.01 kcal/mol
C -1.873 0.062 1.106
O -1.368 -1.136 0.542
C 0.037 -1.123 0.399
N 0.522 -2.364 -0.100
C 0.439 -0.051 -0.613
O 0.118 -0.053 -1.766
O 1.204 0.910 -0.035
C 1.582 1.965 -0.883
Cl 0.316 3.211 -0.943
H -1.394 0.277 2.065
H -1.726 0.915 0.437
H -2.937 -0.087 1.259
H 0.503 -0.897 1.361
H 0.259 -3.114 0.524
H 0.114 -2.543 -1.009
H 2.464 2.415 -0.447
H 1.740 1.614 -1.896

17
CO[C@@H](N)C(=O)OCCl conformer 3, 0.34 kcal/mol
C 1.007 0.034 1.822
O -0.400 0.104 1.648
C -0.834 0.792 0.483
N -0.515 2.178 0.391
C -0.250 0.099 -0.741
O 0.736 0.451 -1.326
O -0.955 -1.015 -1.045
C -0.406 -1.808 -2.068
Cl 0.865 -2.875 -1.433
H 1.479 -0.588 1.060
H 1.465 1.025 1.808
H 1.166 -0.415 2.798
H -1.912 0.656 0.496
H -0.734 2.662 1.249
H 0.451 2.327 0.136
H -1.206 -2.433 -2.439
H 0.044 -1.193 -2.839

17
CO[C@@H](N)C(=O)OCCl conformer 4, 1.22 kcal/mol
C -2.071 1.810 -0.092
O -1.315 0.649 0.212
C -0.240 0.469 -0.663
N 0.771 1.480 -0.472
C 0.278 -0.939 -0.415
O 0.390 -1.788 -1.254
O 0.656 -1.093 0.878
C 1.255 -2.324 1.186
Cl 2.995 -2.292 0.819
H -2.866 1.860 0.644
H -2.506 1.733 -1.092
H -1.454 2.704 -0.034
H -0.567 0.502 -1.706
H 1.291 1.309 0.379
H 1.414 1.511 -1.250
H 1.150 -2.465 2.253
H 0.818 -3.127 0.606